## Bonds broken and formed, calculated (isolated molecules, 298.15 K, bond dissociation enthalpies in kJ/mol, ±1.8 kJ/mol)

O=C(F)CO + methane (C) → CCC(=O)F + water (O): ΔH -48.8 kJ/mol
  broken: C-O in O=C(F)CO 373.3, C-H in methane (C) 438.0
  formed: C-C in CCC(=O)F 363.7, O-H in water (O) 496.4